## Isomers (calculated, gas phase, 298.15 K)

### C8H10N2O3S2 (±0.7 kcal/mol)

| isomer | enthalpy above the lowest of these (kcal/mol) |
| --- | --- |
| O=C(c1cocn1)[C@H](NO)[C@@H]1CCSS1 | 42.1 |
| CSc1csc(N(C)[C@H](C=O)C(=O)O)n1 | 0.0 |

### C13H21N4OPS (±0.3 kcal/mol)

| isomer | enthalpy above the lowest of these (kcal/mol) |
| --- | --- |
| CP(C)[C@H]1N[C@@H]([C@H](N)/C=N\O)C[C@@H]1/C=C/c1cnsc1 | 0.9 |
| CP(C)[C@H]1N[C@H]([C@H](N)/C=N/O)C[C@H]1/C=C/c1cnsc1 | 0.5 |
| CP(C)[C@H]1N[C@H]([C@@H](N)/C=N/O)C[C@H]1/C=C/c1cnsc1 | 0.3 |
| CP(C)[C@H]1N[C@H]([C@H](N)/C=N/O)C[C@@H]1/C=C\c1cnsc1 | 0.0 |

### C10H17NS (±0.2 kcal/mol)

| isomer | enthalpy above the lowest of these (kcal/mol) |
| --- | --- |
| C=CC/C=C/S[C@H](C=C)N(C)C | 0.5 |
| C=CC/C=C\S[C@H](C=C)N(C)C | 0.0 |

### C7H11NO3S (±0.5 kcal/mol)

| isomer | enthalpy above the lowest of these (kcal/mol) |
| --- | --- |
| C=C/C=C(\CN)C(=O)S(C)(=O)=O | 42.1 |
| CC(=O)C/N=C/C=C/S(C)(=O)=O | 38.9 |
| C[S@](=O)[C@@](N)(O)Cc1ccco1 | 27.9 |
| C=C[C@H]1CS[C@H](OCC(N)=O)O1 | 17.9 |
| C=C[C@H](OC(=O)CSC)C(N)=O | 0.0 |